**Calculated bond dissociation enthalpies of O=S(=O)(CS)NCF (gas phase, 298.15 K, from a machine-learned potential, ±0.02 eV)**

bond: radicals formed; bond dissociation enthalpy (eV)
C-S: O=[S](=O)NCF + [CH2]S; 2.977
N-S: O=[S](=O)CS + [NH]CF; 3.286
C-S: [CH2]S(=O)(=O)NCF + [SH]; 3.298
S-H: O=S(=O)(C[S])NCF + [H]; 3.804
C-H: O=S(=O)([CH]S)NCF + [H]; 4.008
C-N: [NH]S(=O)(=O)CS + [CH2]F; 4.172
C-H: O=S(=O)(CS)N[CH]F + [H]; 4.390
N-H: O=S(=O)(CS)[N]CF + [H]; 4.608
C-F: [CH2]NS(=O)(=O)CS + [F]; 4.841